Computed acidities of CNC(=O)OCCl (isolated molecules, 298.15 K, ±1.8 kJ/mol)

ion formed: atom | deprotonation enthalpy (kJ/mol)
C[N-]C(=O)OCCl: N | 1476